# Calculated conformers of CCCC(=O)/C=C/CNC(C)=O (gas phase, atoms numbered as in the SMILES, hydrogens last, ±0.4 kJ/mol)

{"conformer": "1", "shape": "C1-C2-C3-C4 179°; C2-C3-C4-O5 1°; C3-C4-C6-C7 0°; C6-C7-C8-N9 -123°; C7-C8-N9-C10 -83°", "relative_energy_kj_per_mol": 0.00}
{"conformer": "2", "shape": "C1-C2-C3-C4 -178°; C2-C3-C4-O5 2°; C3-C4-C6-C7 2°; C6-C7-C8-N9 -121°; C7-C8-N9-C10 -79°", "relative_energy_kj_per_mol": 0.01}
{"conformer": "3", "shape": "C1-C2-C3-C4 -71°; C2-C3-C4-O5 -10°; C3-C4-C6-C7 -2°; C6-C7-C8-N9 4°; C7-C8-N9-C10 -102°", "relative_energy_kj_per_mol": 1.34}
{"conformer": "4", "shape": "C1-C2-C3-C4 179°; C2-C3-C4-O5 0°; C3-C4-C6-C7 -179°; C6-C7-C8-N9 122°; C7-C8-N9-C10 102°", "relative_energy_kj_per_mol": 3.27}
{"conformer": "5", "shape": "C1-C2-C3-C4 179°; C2-C3-C4-O5 -93°; C3-C4-C6-C7 -1°; C6-C7-C8-N9 1°; C7-C8-N9-C10 -91°", "relative_energy_kj_per_mol": 3.97}